Computed geometry (isolated molecules, Å, at the energy minimum)

20
C5H9BN2O3
C 0.28 -0.52 -0.26
H 2.38 -2.05 0.62
H -0.82 -1.85 -1.46
C 0.16 -2.98 -0.01
H -2.71 0.95 -0.63
C -0.54 1.56 0.42
O -1.96 3.63 0.84
N 0.19 -3.86 0.75
O -2.96 1.83 -0.32
H -0.27 1.41 1.47
H 0.92 -2.02 -1.69
H 0.30 2.12 -0.01
B -1.88 2.38 0.31
C 0.14 -1.86 -0.95
C 2.58 -1.07 0.20
H -2.83 4.02 0.71
H 2.89 -1.16 -0.84
H 3.38 -0.59 0.76
O 1.45 -0.20 0.33
N -0.70 0.27 -0.25
SMILES: CO/C(CC#N)=N\CB(O)O

19
C6H8N2O3
C 1.32 0.61 -0.90
O -1.55 1.83 -0.28
C 1.50 -0.33 -2.00
H 0.50 -0.13 2.96
O 1.73 -0.05 1.30
C -2.02 0.77 -0.62
C 1.36 -0.65 2.55
H 0.62 1.39 -1.20
H 2.27 1.08 -0.67
N 1.62 -1.08 -2.87
H 1.10 -1.70 2.40
H 2.22 -0.54 3.19
H -3.59 1.53 -1.26
C 0.80 -0.07 0.35
N -0.34 -0.60 0.54
H -0.92 -0.79 -1.50
C -1.32 -0.57 -0.51
H -2.08 -1.33 -0.31
O -3.23 0.64 -1.18
SMILES: CO/C(CC#N)=N/CC(=O)O

19
C6H8N2O3
H -2.18 -0.66 0.51
H 0.88 1.36 2.26
C 0.33 -0.67 -0.21
N -0.65 -0.99 -0.94
H 2.32 -0.22 -0.88
C -1.94 -0.46 -0.54
N 2.95 -2.47 1.22
C -2.01 1.04 -0.73
H 1.61 -1.69 -1.54
H 1.36 1.66 0.59
H 2.16 0.37 1.55
C 2.41 -1.87 0.39
C 1.71 -1.09 -0.64
H -3.26 2.43 -0.67
H -2.72 -0.91 -1.15
O -3.28 1.48 -0.55
C 1.22 0.90 1.35
O -1.10 1.78 -0.99
O 0.19 0.00 0.95
SMILES: CO/C(CC#N)=N\CC(=O)O